Isomers, calculated (gas phase, 298.15 K)

C14H14N2O2S2 (±0.3 kcal/mol)

| isomer | relative enthalpy (kcal/mol) |
| --- | --- |
| CSc1cc(COc2cc(S)ccc2/C=N\O)ccn1 | 2.1 |
| CSc1cc(COc2cc(S)ccc2/C=N/O)ccn1 | 0.0 |

C10H11Cl (±0.2 kcal/mol)

| isomer | relative enthalpy (kcal/mol) |
| --- | --- |
| Cl/C=C\CCc1ccccc1 | 0.0 |
| Cl/C=C/CCc1ccccc1 | 0.4 |

C10H19NOSi (±0.2 kcal/mol)

| isomer | relative enthalpy (kcal/mol) |
| --- | --- |
| C#CCC/C(=N/C[Si](C)(C)C)OC | 2.8 |
| C#CCC/C(=N\C[Si](C)(C)C)OC | 0.0 |

C5H10O5 (±0.5 kcal/mol)

| isomer | relative enthalpy (kcal/mol) |
| --- | --- |
| O=C(O)CC(O)(O)CCO | 0.0 |
| CC(=O)OC(O)(O)CCO | 1.9 |
| COC[C@@H](O)[C@H](O)C(=O)O | 21.4 |

C11H12O2 (±0.6 kcal/mol)

| isomer | relative enthalpy (kcal/mol) |
| --- | --- |
| C#CC(O)(O)CCc1ccccc1 | 36.8 |
| CCCC(=O)c1cccc(C=O)c1 | 0.0 |

C11H15OPS (±0.2 kcal/mol)

| isomer | relative enthalpy (kcal/mol) |
| --- | --- |
| C=C(CO/C=C/P(C)C)c1cccs1 | 0.0 |
| C=C(CO/C=C\P(C)C)c1cccs1 | 1.6 |